# Bond strengths, computed (gas phase, 298.15 K, from a machine-learned potential, ±2 kJ/mol)

## C=CCCC(C=C)C=C

bond: radicals formed, bond dissociation enthalpy (kJ/mol)
C-H: [CH]=CC(C=C)CCC=C + [H], 466
C-H: [CH]=CCCC(C=C)C=C + [H], 466
C-H: C=[C]C(C=C)CCC=C + [H], 453
C-H: C=[C]CCC(C=C)C=C + [H], 450
C-C: [CH]=C + [CH2]CC(C=C)C=C, 421
C-H: C=CC[CH]C(C=C)C=C + [H], 418
C-C: C=C[CH]CCC=C + [CH]=C, 359
C-H: C=C[CH]CC(C=C)C=C + [H], 358
C-H: C=CCC[C](C=C)C=C + [H], 321
C-C: [CH2]C=C + [CH2]C(C=C)C=C, 317
C-C: [CH2]CC=C + C=C[CH]C=C, 271

## CC(=O)C(C)CC(=O)O

O-H: CC(=O)C(C)CC([O])=O + [H], 463
C-O: CC(=O)C(C)C[C]=O + [OH], 461
C-H: [CH2]C(CC(=O)O)C(C)=O + [H], 424
C-H: [CH2]C(=O)C(C)CC(=O)O + [H], 405
C-C: [CH2]C(C)C(C)=O + O=[C]O, 399
C-H: CC(=O)C(C)[CH]C(=O)O + [H], 398
C-H: C[C](CC(=O)O)C(C)=O + [H], 379
C-C: [CH3] + CC([C]=O)CC(=O)O, 360
C-C: C[C]=O + C[CH]CC(=O)O, 349
C-C: CC(=O)[CH]CC(=O)O + [CH3], 346
C-C: C[CH]C(C)=O + [CH2]C(=O)O, 326

## CC(C)CC(=O)CO

O-H: CC(C)CC(=O)C[O] + [H], 451
C-H: [CH2]C(C)CC(=O)CO + [H], 426
C-H: C[C](C)CC(=O)CO + [H], 405
C-H: CC(C)[CH]C(=O)CO + [H], 385
C-O: [CH2]C(=O)CC(C)C + [OH], 378
C-C: [CH3] + C[CH]CC(=O)CO, 370
C-C: [CH2]C(C)C + O=[C]CO, 365
C-C: C[CH]C + [CH2]C(=O)CO, 346
C-C: CC(C)C[C]=O + [CH2]O, 345
C-H: CC(C)CC(=O)[CH]O + [H], 338